# Geometry and vibrations, computed (isolated molecules, Å, at the energy minimum)

## CO[C@H]1CNC[C@H](C(N)=O)[C@@H]2N[C@@](C)(CO)C[C@H]21, C12H23N3O3

41
C12H23N3O3
C 0.925 1.729 -0.066
H 2.494 1.552 2.106
H -1.210 -1.671 3.144
H 0.030 0.596 -3.377
H 0.307 -3.738 1.933
C 0.688 -0.324 1.469
H 1.762 -0.456 1.342
H 0.989 3.269 -1.544
C -2.448 -0.425 -1.179
H -1.965 -0.864 1.761
N -0.116 -1.885 -0.104
O 2.330 1.535 0.028
H 1.741 -2.910 0.231
H 1.426 1.672 -2.127
H 0.630 2.520 0.632
C 2.901 2.038 1.217
N -0.653 2.061 -2.006
C -1.079 -0.400 -1.844
H -1.019 -2.289 -0.325
C -0.841 0.808 -2.745
H -1.893 -2.620 1.817
H 0.496 0.142 2.437
C 0.127 0.471 0.292
N -3.014 0.776 -0.924
C 0.712 2.216 -1.500
C 0.005 -1.687 1.357
H -0.844 2.826 -2.637
H -0.886 0.796 0.539
H -2.470 1.616 -1.061
H 3.968 1.840 1.164
H -1.703 0.929 -3.402
H 2.740 3.117 1.301
H 1.191 -2.575 2.932
C 0.886 -2.807 1.911
C -1.346 -1.708 2.062
H -1.069 -1.286 -2.483
O 2.057 -2.964 1.144
H 0.989 -0.608 -1.358
O -2.987 -1.485 -0.893
C 0.041 -0.599 -0.807
H -3.893 0.790 -0.439

Harmonic vibrations (cm^-1): 32, 68, 83, 94, 126, 130, 144, 162, 183, 208, 218, 236, 243, 262, 294, 304, 349, 362, 368, 394, 413, 424, 460, 476, 498, 520, 540, 567, 582, 636, 661, 686, 728, 771, 791, 809, 841, 855, 886, 916, 930, 935, 954, 968, 996, 1014, 1027, 1047, 1061, 1082, 1099, 1114, 1126, 1140, 1153, 1159, 1184, 1190, 1192, 1204, 1226, 1233, 1244, 1259, 1289, 1298, 1307, 1314, 1323, 1341, 1353, 1356, 1366, 1375, 1383, 1394, 1407, 1414, 1423, 1437, 1445, 1481, 1483, 1488, 1494, 1499, 1501, 1505, 1506, 1509, 1521, 1523, 1618, 1739, 2980, 2988, 2993, 2996, 3003, 3007, 3028, 3052, 3055, 3057, 3072, 3077, 3083, 3091, 3104, 3113, 3116, 3139, 3501, 3508, 3546, 3694, 3710
Zero-point energy: 228.5 kcal/mol
Entropy at 298.15 K (vibrations below 60 cm^-1 counted as 60): 554.2 J/(mol K)
Rotational constants (GHz): 0.482, 0.429, 0.273

## CO[C@H]1CNC[C@@H]1CCc1ncc(NCCO)c2cnccc12, C17H24N4O2

47
C17H24N4O2
C -2.447 -2.737 -1.287
H -1.238 -0.524 1.982
C -2.201 1.962 5.008
H -1.916 -2.476 -5.065
C 3.049 1.733 0.035
H -2.464 0.856 3.211
C 3.499 2.903 0.592
N 0.243 -0.612 0.550
C 0.269 -0.473 -3.719
H 2.932 -1.218 -0.775
H -2.609 2.876 4.572
N 2.875 3.540 1.613
H -0.001 2.268 3.876
H -0.600 -3.466 -2.867
C 0.070 1.161 2.184
H 1.296 3.522 2.896
C 1.240 1.762 1.626
H 3.591 1.287 -0.785
H -1.825 -2.120 -0.632
H -2.162 -3.786 -1.147
O -2.320 -2.364 -2.642
N -0.742 -0.737 -4.746
H 1.244 -0.764 -4.123
C -0.077 -1.359 -2.502
H 0.809 -2.585 -0.976
C 1.881 1.125 0.544
H -1.406 2.890 6.536
H -1.311 0.132 4.341
H 1.759 -2.464 -2.453
H -2.994 1.435 5.543
N -0.599 1.784 3.224
H 4.394 3.383 0.221
H -1.593 -0.252 -4.485
O -1.113 2.262 5.875
H -3.492 -2.613 -1.016
C 1.322 -0.086 0.023
C 1.136 -1.896 -1.756
H -0.159 -2.705 -5.076
C -0.981 -2.463 -3.098
H 0.308 0.589 -3.485
H -0.690 -0.782 -1.809
C -0.983 -2.172 -4.597
C -0.364 -0.012 1.607
C 1.788 2.980 2.097
H 2.255 -0.064 -1.896
C 1.986 -0.798 -1.131
C -1.659 1.079 3.912

Harmonic vibrations (cm^-1): 18, 19, 30, 42, 56, 68, 103, 113, 134, 144, 161, 172, 185, 202, 217, 227, 258, 276, 285, 296, 310, 364, 378, 411, 416, 448, 463, 484, 490, 510, 525, 576, 607, 610, 628, 642, 676, 724, 736, 778, 802, 820, 833, 846, 860, 878, 881, 907, 933, 939, 940, 943, 969, 984, 992, 1008, 1031, 1051, 1055, 1091, 1095, 1108, 1108, 1122, 1127, 1138, 1144, 1164, 1175, 1191, 1192, 1223, 1228, 1233, 1238, 1253, 1272, 1289, 1293, 1302, 1310, 1317, 1321, 1341, 1348, 1360, 1366, 1378, 1388, 1389, 1404, 1406, 1426, 1440, 1455, 1469, 1474, 1479, 1483, 1484, 1486, 1505, 1506, 1511, 1517, 1522, 1524, 1553, 1607, 1625, 1659, 2987, 2991, 2993, 3010, 3015, 3026, 3026, 3043, 3052, 3054, 3074, 3076, 3080, 3089, 3104, 3130, 3132, 3164, 3186, 3194, 3213, 3499, 3584, 3866
Zero-point energy: 253.1 kcal/mol
Entropy at 298.15 K (vibrations below 60 cm^-1 counted as 60): 641.4 J/(mol K)
Rotational constants (GHz): 0.370, 0.136, 0.106

## CO[C@H]1CNC[C@@H]1Cl, C5H10ClNO

18
C5H10ClNO
C -1.058 -0.248 -1.492
H 2.037 1.118 1.896
H 1.225 2.681 1.650
H -1.017 -1.839 1.299
O 0.149 1.084 1.046
H 0.934 0.711 -1.369
H -1.746 -0.230 1.267
C 0.248 -0.218 0.506
N -1.694 -1.207 -0.597
H 1.087 -0.749 0.962
H 1.938 1.825 0.271
C 0.389 -0.161 -1.022
H -1.517 0.733 -1.347
H -1.412 -2.135 -0.885
H -1.160 -0.539 -2.533
C 1.408 1.702 1.219
C -1.109 -0.925 0.720
Cl 1.298 -1.602 -1.590

Harmonic vibrations (cm^-1): 51, 125, 173, 208, 217, 288, 361, 432, 439, 662, 726, 784, 845, 884, 932, 956, 974, 1016, 1065, 1103, 1131, 1152, 1185, 1194, 1227, 1235, 1267, 1313, 1327, 1330, 1362, 1402, 1481, 1482, 1489, 1501, 1504, 1516, 3005, 3046, 3046, 3064, 3068, 3133, 3137, 3139, 3144, 3522
Zero-point energy: 96.7 kcal/mol
Entropy at 298.15 K (vibrations below 60 cm^-1 counted as 60): 376.7 J/(mol K)
Rotational constants (GHz): 2.249, 1.423, 1.046

## CO[C@H]1CNC[C@@H]1[Si](C)(C)C, C8H19NOSi

30
C8H19NOSi
H -2.150 -0.775 1.461
H -3.093 0.712 1.408
H 0.481 -1.342 1.147
O 0.759 -2.473 -0.541
H -0.500 3.102 -0.997
C 1.498 0.684 -1.250
H 2.608 -0.901 -1.844
H -2.048 3.178 -0.159
H -0.537 -3.955 -0.978
H -1.273 -2.341 -0.972
H -0.863 -3.131 0.563
C 0.016 1.641 1.878
C 0.890 -1.230 0.135
C -2.403 0.086 0.841
Si -0.878 1.048 0.345
C 2.379 -0.891 0.152
H -0.317 -0.486 -1.478
C 0.264 -0.055 -0.657
H 2.585 -0.200 0.973
N 2.654 -0.205 -1.108
H -2.935 -0.282 -0.038
H 1.715 1.596 -0.685
H -1.881 2.195 -1.612
C -1.372 2.516 -0.701
H 1.357 0.972 -2.290
H 0.319 0.808 2.514
C -0.547 -2.992 -0.476
H -0.631 2.289 2.471
H 0.911 2.211 1.626
H 2.993 -1.779 0.272

Harmonic vibrations (cm^-1): 43, 54, 102, 129, 137, 149, 166, 171, 178, 188, 203, 215, 228, 268, 306, 342, 411, 442, 574, 635, 675, 692, 699, 707, 757, 762, 819, 856, 859, 864, 888, 895, 944, 952, 967, 998, 1045, 1085, 1124, 1148, 1156, 1186, 1204, 1241, 1266, 1287, 1288, 1295, 1298, 1330, 1342, 1372, 1391, 1459, 1459, 1460, 1469, 1471, 1475, 1477, 1481, 1487, 1500, 1509, 1515, 2986, 2993, 3021, 3024, 3025, 3026, 3036, 3043, 3048, 3106, 3106, 3108, 3108, 3109, 3110, 3110, 3131, 3136, 3498
Zero-point energy: 165.6 kcal/mol
Entropy at 298.15 K (vibrations below 60 cm^-1 counted as 60): 499.1 J/(mol K)
Rotational constants (GHz): 1.203, 0.737, 0.579

## CO[C@H]1CNC[C@@H]2[C@@H](CN)CC[C@H](CNc3cnc[nH]3)[C@@]12N, C15H28N6O

50
C15H28N6O
H -1.582 -1.723 2.833
H 0.308 0.507 -2.607
H 1.993 3.801 -3.922
N -0.004 1.239 0.589
O -1.564 -1.429 -1.363
N -2.733 -0.923 1.296
H 0.796 -1.496 -1.234
C -0.145 -0.143 0.080
H 0.294 -2.350 5.121
H -1.448 0.626 -1.462
H 1.996 -2.652 3.376
H 2.727 1.828 -2.057
C 1.019 2.820 -2.207
H 2.653 0.340 0.332
C 1.241 0.392 -2.055
H -1.427 -0.011 2.628
H -3.589 0.037 -0.342
H -0.273 1.297 1.562
N 1.775 1.734 -1.741
H -1.561 4.733 -1.945
H 1.264 -0.272 2.478
H 0.369 -3.109 2.902
N 0.399 -1.657 4.392
C -1.498 -0.951 2.073
C 2.217 -1.615 1.112
H 3.134 -0.964 -0.726
H -2.574 1.050 0.663
N -0.154 3.163 -1.584
C -1.470 -0.171 -0.709
H 3.150 -1.644 1.680
C -2.516 -1.446 -2.405
C 1.060 -1.258 2.041
C 2.343 -0.638 -0.046
H 1.022 -0.949 4.759
H -0.366 -2.157 0.738
C 0.989 -2.259 3.196
H -3.539 -1.365 -2.032
H 2.053 -2.626 0.722
C -0.636 4.261 -2.227
N 0.147 4.643 -3.207
H -2.336 -0.630 -3.112
C 1.188 3.738 -3.211
H 1.936 -0.118 -2.727
H 0.962 1.536 0.518
C -0.239 -1.182 1.227
H -2.876 -1.839 0.884
C 1.042 -0.509 -0.834
C -2.657 0.054 0.223
H -0.486 2.687 -0.749
H -2.406 -2.396 -2.921

Harmonic vibrations (cm^-1): 27, 49, 58, 70, 80, 91, 120, 130, 150, 153, 190, 200, 208, 222, 245, 252, 272, 289, 310, 335, 347, 360, 375, 381, 388, 411, 423, 454, 476, 503, 521, 554, 611, 630, 661, 673, 703, 725, 728, 760, 798, 804, 818, 827, 840, 858, 878, 884, 902, 927, 930, 936, 966, 974, 987, 1005, 1015, 1029, 1034, 1047, 1066, 1076, 1093, 1103, 1121, 1130, 1134, 1140, 1146, 1152, 1164, 1171, 1184, 1190, 1198, 1223, 1231, 1236, 1255, 1268, 1277, 1286, 1297, 1308, 1317, 1329, 1336, 1340, 1342, 1366, 1378, 1381, 1383, 1387, 1393, 1400, 1404, 1410, 1419, 1429, 1434, 1478, 1479, 1481, 1489, 1492, 1495, 1504, 1507, 1509, 1520, 1522, 1535, 1632, 1645, 1659, 2980, 2985, 2998, 3000, 3002, 3010, 3021, 3025, 3026, 3048, 3049, 3050, 3059, 3063, 3069, 3090, 3095, 3126, 3135, 3250, 3258, 3434, 3494, 3497, 3503, 3582, 3582, 3590
Zero-point energy: 280.9 kcal/mol
Entropy at 298.15 K (vibrations below 60 cm^-1 counted as 60): 622.6 J/(mol K)
Rotational constants (GHz): 0.440, 0.192, 0.168

## CO[C@H]1CNCC[C@H]1CS[C@H]1CNCC[C@@H]2CCC[C@H]21, C16H30N2OS

50
C16H30N2OS
C -1.872 0.800 -1.966
H -1.559 -0.448 4.608
H -2.463 1.959 -3.682
H -0.549 -2.490 5.151
H -2.844 -1.820 2.388
H 1.065 -2.687 3.241
O 0.965 -0.707 3.800
H 1.463 0.923 -5.011
H -3.123 -0.159 2.886
H 0.452 2.308 -4.665
H 1.704 2.615 -0.816
H -0.546 -2.461 1.440
C -0.122 -1.538 1.853
H 1.513 -0.214 1.351
H -1.610 -0.320 0.883
H -1.940 -0.235 -1.625
H 2.986 2.351 -3.988
N 2.620 1.382 -2.187
C -0.864 -2.279 4.129
C 1.799 -0.980 4.903
H -0.814 0.457 2.257
N -1.923 -1.282 4.161
C -1.228 -0.488 1.892
H -1.372 -0.822 -4.234
C -1.224 0.258 -4.204
C 0.333 -1.868 3.273
H 1.238 -1.353 5.764
H 2.465 1.190 -0.131
H -1.180 0.609 -5.235
H 2.281 -0.046 5.179
H 2.566 -1.715 4.640
C 1.022 1.500 -4.195
H 0.597 -0.336 -3.208
H 1.796 3.094 -2.954
S 0.687 -0.963 -0.773
H -0.375 2.300 -2.180
C 2.136 2.132 -3.340
H -0.010 1.168 0.027
C 1.070 -1.142 0.990
C 0.486 0.852 -0.894
C -2.361 -0.935 2.812
C -2.362 0.906 -3.407
C 0.069 0.595 -3.423
H -2.425 1.428 -1.267
H 1.841 -1.912 1.054
C 1.854 1.541 -0.965
C -0.403 1.207 -2.084
H 2.761 0.402 -2.395
H -3.325 0.426 -3.576
H -1.276 -3.207 3.724

Harmonic vibrations (cm^-1): 27, 29, 39, 54, 89, 92, 113, 119, 124, 152, 164, 194, 214, 238, 248, 262, 294, 308, 316, 321, 352, 373, 411, 419, 447, 482, 533, 543, 559, 586, 597, 643, 693, 709, 721, 761, 784, 802, 810, 836, 856, 865, 869, 883, 919, 928, 930, 936, 951, 978, 984, 993, 1008, 1024, 1043, 1049, 1057, 1080, 1091, 1094, 1108, 1113, 1126, 1144, 1161, 1172, 1177, 1182, 1186, 1195, 1201, 1217, 1222, 1245, 1256, 1262, 1266, 1278, 1280, 1283, 1310, 1315, 1318, 1327, 1333, 1337, 1342, 1351, 1353, 1364, 1366, 1378, 1382, 1384, 1392, 1397, 1398, 1413, 1416, 1469, 1476, 1478, 1484, 1489, 1491, 1495, 1497, 1497, 1500, 1506, 1507, 1508, 1515, 1519, 2969, 2985, 3001, 3008, 3012, 3016, 3022, 3028, 3033, 3034, 3034, 3037, 3038, 3046, 3049, 3049, 3058, 3060, 3066, 3079, 3080, 3090, 3090, 3091, 3092, 3105, 3110, 3137, 3504, 3529
Zero-point energy: 285.7 kcal/mol
Entropy at 298.15 K (vibrations below 60 cm^-1 counted as 60): 610.9 J/(mol K)
Rotational constants (GHz): 0.600, 0.159, 0.137